**Computed deprotonation enthalpies (isolated molecules, 298.15 K, ±0.5 kcal/mol)**

C#Cc1nc(SC)cs1

ion formed,atom,deprotonation enthalpy (kcal/mol)
[C-]#Cc1nc(SC)cs1,C,360.2

CC(=O)OCCCCl

ion formed,atom,deprotonation enthalpy (kcal/mol)
[CH2-]C(=O)OCCCCl,C,366.9

CC(C)C1OC1CCO

ion formed,atom,deprotonation enthalpy (kcal/mol)
CC(C)C1OC1CC[O-],O,370.4

OC1CCN(Cl)C1

ion formed,atom,deprotonation enthalpy (kcal/mol)
[O-]C1CCN(Cl)C1,O,366.2

C#CCOC(=O)OC

ion formed,atom,deprotonation enthalpy (kcal/mol)
[C-]#CCOC(=O)OC,C,370.5

COC(=O)NCSC

ion formed,atom,deprotonation enthalpy (kcal/mol)
COC(=O)[N-]CSC,N,354.5